# Calculated bond lengths and angles (gas phase, atoms numbered as in the SMILES, hydrogens last)

## ON[C@H]1CCCC[C@H]2CSC[C@H]2[C@@H]1CSc1ccccn1

| bond | length (Å) |
| --- | --- |
| O1-N2 | 1.444 |
| N2-C3 | 1.469 |
| C3-C4 | 1.546 |
| C4-C5 | 1.535 |
| C5-C6 | 1.526 |
| C6-C7 | 1.526 |
| C7-C8 | 1.539 |
| C8-C9 | 1.526 |
| C9-S10 | 1.819 |
| S10-C11 | 1.820 |
| C11-C12 | 1.536 |
| C12-C13 | 1.534 |
| C13-C14 | 1.538 |
| C14-S15 | 1.813 |
| S15-C16 | 1.764 |
| C16:C17 | 1.403 |
| C17:C18 | 1.380 |
| C18:C19 | 1.395 |
| C19:C20 | 1.383 |
| C20:N21 | 1.341 |
| C13-C3 | 1.540 |
| N21:C16 | 1.328 |
| C12-C8 | 1.539 |
| O1-H22 | 0.960 |
| N2-H23 | 1.015 |
| C3-H24 | 1.095 |
| C4-H25 | 1.092 |
| C4-H26 | 1.090 |
| C5-H27 | 1.090 |
| C5-H28 | 1.091 |
| C6-H29 | 1.095 |
| C6-H30 | 1.092 |
| C7-H31 | 1.093 |
| C7-H32 | 1.092 |
| C8-H33 | 1.091 |
| C9-H34 | 1.089 |
| C9-H35 | 1.088 |
| C11-H36 | 1.085 |
| C11-H37 | 1.091 |
| C12-H38 | 1.097 |
| C13-H39 | 1.094 |
| C14-H40 | 1.087 |
| C14-H41 | 1.086 |
| C17-H42 | 1.081 |
| C18-H43 | 1.081 |
| C19-H44 | 1.079 |
| C20-H45 | 1.082 |

| angle | value (degrees) |
| --- | --- |
| O1-N2-C3 | 107.4 |
| N2-C3-C4 | 111.4 |
| N2-C3-C13 | 109.2 |
| C4-C3-C13 | 117.4 |
| C3-C4-C5 | 118.9 |
| C4-C5-C6 | 114.7 |
| C5-C6-C7 | 116.4 |
| C6-C7-C8 | 114.9 |
| C7-C8-C9 | 111.8 |
| C7-C8-C12 | 113.3 |
| C9-C8-C12 | 104.0 |
| C8-C9-S10 | 105.9 |
| C9-S10-C11 | 93.3 |
| S10-C11-C12 | 107.1 |

## ON[C@H]1CCCC[C@H]2CSC[C@@H]2[C@@H]1CSc1ccccn1

| bond | length (Å) |
| --- | --- |
| O1-N2 | 1.439 |
| N2-C3 | 1.469 |
| C3-C4 | 1.531 |
| C4-C5 | 1.542 |
| C5-C6 | 1.535 |
| C6-C7 | 1.530 |
| C7-C8 | 1.529 |
| C8-C9 | 1.538 |
| C9-S10 | 1.808 |
| S10-C11 | 1.806 |
| C11-C12 | 1.534 |
| C12-C13 | 1.533 |
| C13-C14 | 1.542 |
| C14-S15 | 1.803 |
| S15-C16 | 1.758 |
| C16:C17 | 1.402 |
| C17:C18 | 1.380 |
| C18:C19 | 1.395 |
| C19:C20 | 1.383 |
| C20:N21 | 1.341 |
| C13-C3 | 1.533 |
| N21:C16 | 1.330 |
| C12-C8 | 1.555 |
| O1-H22 | 0.959 |
| N2-H23 | 1.017 |
| C3-H24 | 1.092 |
| C4-H25 | 1.095 |
| C4-H26 | 1.090 |
| C5-H27 | 1.091 |
| C5-H28 | 1.091 |
| C6-H29 | 1.093 |
| C6-H30 | 1.091 |
| C7-H31 | 1.095 |
| C7-H32 | 1.093 |
| C8-H33 | 1.094 |
| C9-H34 | 1.091 |
| C9-H35 | 1.089 |
| C11-H36 | 1.090 |
| C11-H37 | 1.089 |
| C12-H38 | 1.088 |
| C13-H39 | 1.098 |
| C14-H40 | 1.086 |
| C14-H41 | 1.088 |
| C17-H42 | 1.081 |
| C18-H43 | 1.081 |
| C19-H44 | 1.079 |
| C20-H45 | 1.082 |

| angle | value (degrees) |
| --- | --- |
| O1-N2-C3 | 108.3 |
| N2-C3-C4 | 110.7 |
| N2-C3-C13 | 106.0 |
| C4-C3-C13 | 115.7 |
| C3-C4-C5 | 120.0 |
| C4-C5-C6 | 117.0 |
| C5-C6-C7 | 116.0 |
| C6-C7-C8 | 117.6 |
| C7-C8-C9 | 110.3 |
| C7-C8-C12 | 113.0 |
| C9-C8-C12 | 107.6 |
| C8-C9-S10 | 106.6 |
| C9-S10-C11 | 88.4 |
| S10-C11-C12 | 105.5 |

## ON[C@H]1CCCC[C@@H]2CSC[C@H]2[C@H]1CSc1ccccn1

| bond | length (Å) |
| --- | --- |
| O1-N2 | 1.447 |
| N2-C3 | 1.466 |
| C3-C4 | 1.530 |
| C4-C5 | 1.535 |
| C5-C6 | 1.529 |
| C6-C7 | 1.528 |
| C7-C8 | 1.534 |
| C8-C9 | 1.525 |
| C9-S10 | 1.822 |
| S10-C11 | 1.828 |
| C11-C12 | 1.526 |
| C12-C13 | 1.537 |
| C13-C14 | 1.539 |
| C14-S15 | 1.806 |
| S15-C16 | 1.764 |
| C16:C17 | 1.401 |
| C17:C18 | 1.381 |
| C18:C19 | 1.394 |
| C19:C20 | 1.383 |
| C20:N21 | 1.341 |
| C13-C3 | 1.535 |
| N21:C16 | 1.328 |
| C12-C8 | 1.532 |
| O1-H22 | 0.959 |
| N2-H23 | 1.018 |
| C3-H24 | 1.099 |
| C4-H25 | 1.089 |
| C4-H26 | 1.091 |
| C5-H27 | 1.094 |
| C5-H28 | 1.091 |
| C6-H29 | 1.095 |
| C6-H30 | 1.093 |
| C7-H31 | 1.095 |
| C7-H32 | 1.093 |
| C8-H33 | 1.092 |
| C9-H34 | 1.088 |
| C9-H35 | 1.091 |
| C11-H36 | 1.087 |
| C11-H37 | 1.088 |
| C12-H38 | 1.099 |
| C13-H39 | 1.093 |
| C14-H40 | 1.088 |
| C14-H41 | 1.090 |
| C17-H42 | 1.081 |
| C18-H43 | 1.081 |
| C19-H44 | 1.079 |
| C20-H45 | 1.082 |

| angle | value (degrees) |
| --- | --- |
| O1-N2-C3 | 106.8 |
| N2-C3-C4 | 109.0 |
| N2-C3-C13 | 110.6 |
| C4-C3-C13 | 116.2 |
| C3-C4-C5 | 116.1 |
| C4-C5-C6 | 115.2 |
| C5-C6-C7 | 118.0 |
| C6-C7-C8 | 115.6 |
| C7-C8-C9 | 112.3 |
| C7-C8-C12 | 114.6 |
| C9-C8-C12 | 103.8 |
| C8-C9-S10 | 106.3 |
| C9-S10-C11 | 93.7 |
| S10-C11-C12 | 105.3 |

## CP(C)[C@H]1CCC=C1CCl

| bond | length (Å) |
| --- | --- |
| C1-P2 | 1.837 |
| P2-C3 | 1.835 |
| P2-C4 | 1.862 |
| C4-C5 | 1.544 |
| C5-C6 | 1.542 |
| C6-C7 | 1.503 |
| C7=C8 | 1.337 |
| C8-C9 | 1.484 |
| C9-Cl10 | 1.801 |
| C8-C4 | 1.509 |
| C1-H11 | 1.089 |
| C1-H12 | 1.090 |
| C1-H13 | 1.090 |
| C3-H14 | 1.089 |
| C3-H15 | 1.091 |
| C3-H16 | 1.089 |
| C4-H17 | 1.094 |
| C5-H18 | 1.090 |
| C5-H19 | 1.089 |
| C6-H20 | 1.090 |
| C6-H21 | 1.093 |
| C7-H22 | 1.082 |
| C9-H23 | 1.087 |
| C9-H24 | 1.085 |

| angle | value (degrees) |
| --- | --- |
| C1-P2-C3 | 99.8 |
| C1-P2-C4 | 101.3 |
| C3-P2-C4 | 99.8 |
| P2-C4-C5 | 118.0 |
| P2-C4-C8 | 109.8 |
| C5-C4-C8 | 102.7 |
| C4-C5-C6 | 105.9 |
| C5-C6-C7 | 103.0 |
| C6-C7-C8 | 112.1 |
| C7-C8-C9 | 125.7 |
| C7-C8-C4 | 111.8 |
| C9-C8-C4 | 122.5 |
| C8-C9-Cl10 | 110.6 |

## CC(=O)O/C=C\C(=O)Cc1cccs1

| bond | length (Å) |
| --- | --- |
| C1-C2 | 1.493 |
| C2=O3 | 1.196 |
| C2-O4 | 1.379 |
| O4-C5 | 1.365 |
| C5=C6 | 1.337 |
| C6-C7 | 1.476 |
| C7=O8 | 1.217 |
| C7-C9 | 1.516 |
| C9-C10 | 1.502 |
| C10:C11 | 1.367 |
| C11:C12 | 1.424 |
| C12:C13 | 1.364 |
| C13:S14 | 1.714 |
| S14:C10 | 1.721 |
| C1-H15 | 1.088 |
| C1-H16 | 1.088 |
| C1-H17 | 1.083 |
| C5-H18 | 1.080 |
| C6-H19 | 1.080 |
| C9-H20 | 1.089 |
| C9-H21 | 1.089 |
| C11-H22 | 1.080 |
| C12-H23 | 1.079 |
| C13-H24 | 1.076 |

| angle | value (degrees) |
| --- | --- |
| C1-C2-O3 | 127.1 |
| C1-C2-O4 | 109.8 |
| O3-C2-O4 | 123.1 |
| C2-O4-C5 | 116.6 |
| O4-C5-C6 | 122.9 |
| C5-C6-C7 | 129.7 |
| C6-C7-O8 | 118.9 |
| C6-C7-C9 | 121.2 |
| O8-C7-C9 | 119.9 |
| C7-C9-C10 | 110.8 |
| C9-C10-C11 | 128.5 |
| C9-C10-S14 | 120.7 |
| C11-C10-S14 | 110.7 |
| C10-C11-C12 | 113.0 |

## CS(=O)(=O)/C=C/[C@H](O)C(F)F

| bond | length (Å) |
| --- | --- |
| C1-S2 | 1.765 |
| S2=O3 | 1.433 |
| S2=O4 | 1.433 |
| S2-C5 | 1.755 |
| C5=C6 | 1.329 |
| C6-C7 | 1.493 |
| C7-O8 | 1.406 |
| C7-C9 | 1.520 |
| C9-F10 | 1.352 |
| C9-F11 | 1.362 |
| C1-H12 | 1.086 |
| C1-H13 | 1.086 |
| C1-H14 | 1.088 |
| C5-H15 | 1.081 |
| C6-H16 | 1.083 |
| C7-H17 | 1.097 |
| O8-H18 | 0.960 |
| C9-H19 | 1.089 |

| angle | value (degrees) |
| --- | --- |
| C1-S2-O3 | 107.9 |
| C1-S2-O4 | 108.0 |
| C1-S2-C5 | 103.3 |
| O3-S2-O4 | 120.5 |
| O3-S2-C5 | 107.3 |
| O4-S2-C5 | 108.5 |
| S2-C5-C6 | 119.7 |
| C5-C6-C7 | 123.0 |
| C6-C7-O8 | 109.7 |
| C6-C7-C9 | 110.2 |
| O8-C7-C9 | 109.6 |
| C7-C9-F10 | 109.8 |
| C7-C9-F11 | 108.3 |
| F10-C9-F11 | 107.5 |